Electron affinities of radicals (calculated, isolated molecules, 298.15 K, from a machine-learned potential, ±0.5 kcal/mol):

radical: anion, electron affinity (kcal/mol)
- CO[CH]C(=O)C=CCO: CO[CH-]C(=O)C=CCO, 45.6
- CN(C)C(=O)C=CC[O]: CN(C)C(=O)C=CC[O-], 52.8
- COCC(=O)C=CC[O]: COCC(=O)C=CC[O-], 56.8
- CP(C)C(=O)C=CC[O]: CP(C)C(=O)C=CC[O-], 57.8
- CC([O])C=CC(=O)Cl: CC([O-])C=CC(=O)Cl, 64.9